**Proton affinities (computed, gas phase, 298.15 K, from a machine-learned potential, ±2 kJ/mol)**

N#CC1CCCC(C(F)(F)F)O1:

| ion formed | atom | proton affinity (kJ/mol) |
| --- | --- | --- |
| [NH+]#CC1CCCC(C(F)(F)F)O1 | N | 770.4 |
| N#CC1CCCC(C(F)(F)F)[OH+]1 | O | 728.0 |

NC(=O)C1NCCCCC1CCC1CCc2ncccc21:

| ion formed | atom | proton affinity (kJ/mol) |
| --- | --- | --- |
| NC(=O)C1NCCCCC1CCC1CCc2[nH+]cccc21 | N | 991.9 |
| NC(=O)C1[NH2+]CCCCC1CCC1CCc2ncccc21 | N | 972.8 |
| NC(=[OH+])C1NCCCCC1CCC1CCc2ncccc21 | O | 919.5 |

CP(C)(=O)C1CCCC1:

| ion formed | atom | proton affinity (kJ/mol) |
| --- | --- | --- |
| CP(C)(=[OH+])C1CCCC1 | O | 937.7 |

CC1OCCCO1:

| ion formed | atom | proton affinity (kJ/mol) |
| --- | --- | --- |
| CC1OCCC[OH+]1 | O | 827.3 |

N#CCCN=C=O:

| ion formed | atom | proton affinity (kJ/mol) |
| --- | --- | --- |
| [NH+]#CCCN=C=O | N | 781.9 |
| N#CCC[NH+]=C=O | N | 755.0 |
| N#CCCN=C=[OH+] | O | 714.1 |

CNc1c(C)cc(C=O)c(P(C)C)c1S(=O)(=O)C1CCNC1:

| ion formed | atom | proton affinity (kJ/mol) |
| --- | --- | --- |
| CNc1c(C)cc(C=O)c([PH+](C)C)c1S(=O)(=O)C1CCNC1 | P | 1008.6 |
| CNc1c(C)cc(C=O)c(P(C)C)c1S(=O)(=O)C1CC[NH2+]C1 | N | 978.8 |
| C[NH2+]c1c(C)cc(C=O)c(P(C)C)c1S(=O)(=O)C1CCNC1 | N | 950.6 |
| CNc1c(C)cc(C=[OH+])c(P(C)C)c1S(=O)(=O)C1CCNC1 | O | 926.0 |

NC(=O)c1cc(N)no1:

| ion formed | atom | proton affinity (kJ/mol) |
| --- | --- | --- |
| NC(=O)c1cc(N)[nH+]o1 | N | 875.5 |
| NC(=[OH+])c1cc(N)no1 | O | 853.2 |
| NC(=O)c1cc([NH3+])no1 | N | 816.5 |

COC(C)(O)C1CCC1:

| ion formed | atom | proton affinity (kJ/mol) |
| --- | --- | --- |
| C[OH+]C(C)(O)C1CCC1 | O | 844.9 |

CC(C)CNC(=O)NC[N+](=O)[O-]:

| ion formed | atom | proton affinity (kJ/mol) |
| --- | --- | --- |
| CC(C)CNC(=[OH+])NC[N+](=O)[O-] | O | 884.0 |

N#CC1CCC(CO)C1:

| ion formed | atom | proton affinity (kJ/mol) |
| --- | --- | --- |
| [NH+]#CC1CCC(CO)C1 | N | 830.4 |
| N#CC1CCC(C[OH2+])C1 | O | 828.1 |

O=S(=O)(c1ccon1)C12CCCCC1CCNC2:

| ion formed | atom | proton affinity (kJ/mol) |
| --- | --- | --- |
| O=S(=O)(c1ccon1)C12CCCCC1CC[NH2+]C2 | N | 990.7 |